Calculated bonds broken and formed (gas phase, 298.15 K, bond dissociation enthalpies in kJ/mol, ±2 kJ/mol)

CNc1ccncc1Cl + methane (C) -> CNc1ccncc1C + hydrogen chloride (Cl); broken C-Cl in CNc1ccncc1Cl 412.0, C-H in methane (C) 438.0; formed C-C in CNc1ccncc1C 437.7, Cl-H in hydrogen chloride (Cl) 431.1; ΔH 850.0 - 868.8 = -18.8 kJ/mol

CNc1ccnnn1 + ammonia (N) -> methylamine (CN) + Nc1ccnnn1; broken C-N in CNc1ccnnn1 346.2, N-H in ammonia (N) 448.6; formed C-N in methylamine (CN) 352.4, N-H in Nc1ccnnn1 420.9; ΔH 794.8 - 773.3 = 21.5 kJ/mol

CNc1ccns1 + water (O) -> ONc1ccns1 + methane (C); broken N-C in CNc1ccns1 291.7, O-H in water (O) 496.4; formed N-O in ONc1ccns1 194.6, C-H in methane (C) 438.0; ΔH 788.1 - 632.6 = 155.5 kJ/mol

CNc1ccoc1 + hydrogen sulfide (S) -> CNS + furan (c1ccoc1); broken N-C in CNc1ccoc1 436.2, S-H in hydrogen sulfide (S) 380.5; formed N-S in CNS 267.8, C-H in furan (c1ccoc1) 502.0; ΔH 816.7 - 769.8 = 46.9 kJ/mol

CNc1ccsc1 + bromine (BrBr) -> Brc1ccsc1 + CNBr; broken C-N in CNc1ccsc1 424.8, Br-Br in bromine (BrBr) 192.5; formed C-Br in Brc1ccsc1 349.0, N-Br in CNBr 207.0; ΔH 617.3 - 556.0 = 61.3 kJ/mol